Bond lengths and angles (computed, gas phase, atoms numbered as in the SMILES, hydrogens last)

N#CC[N@]1C[C@H]1C(F)(F)F

| bond | length (Å) |
| --- | --- |
| N1#C2 | 1.156 |
| C2-C3 | 1.474 |
| C3-N4 | 1.455 |
| N4-C5 | 1.459 |
| C5-C6 | 1.481 |
| C6-C7 | 1.497 |
| C7-F8 | 1.337 |
| C7-F9 | 1.331 |
| C7-F10 | 1.337 |
| C6-N4 | 1.448 |
| C3-H11 | 1.089 |
| C3-H12 | 1.088 |
| C5-H13 | 1.079 |
| C5-H14 | 1.083 |
| C6-H15 | 1.084 |

| angle | value (degrees) |
| --- | --- |
| N1-C2-C3 | 176.3 |
| C2-C3-N4 | 114.8 |
| C3-N4-C5 | 118.7 |
| C3-N4-C6 | 117.5 |
| C5-N4-C6 | 61.2 |
| N4-C5-C6 | 59.0 |
| C5-C6-C7 | 121.6 |
| C5-C6-N4 | 59.8 |
| C7-C6-N4 | 115.1 |
| C6-C7-F8 | 111.0 |
| C6-C7-F9 | 112.5 |
| C6-C7-F10 | 110.3 |
| F8-C7-F9 | 107.7 |
| F8-C7-F10 | 107.4 |

N#CC[N@]1C[C@@H]1C(F)F

| bond | length (Å) |
| --- | --- |
| N1#C2 | 1.156 |
| C2-C3 | 1.473 |
| C3-N4 | 1.457 |
| N4-C5 | 1.457 |
| C5-C6 | 1.485 |
| C6-C7 | 1.497 |
| C7-F8 | 1.365 |
| C7-F9 | 1.356 |
| C6-N4 | 1.457 |
| C3-H10 | 1.089 |
| C3-H11 | 1.088 |
| C5-H12 | 1.084 |
| C5-H13 | 1.079 |
| C6-H14 | 1.082 |
| C7-H15 | 1.087 |

| angle | value (degrees) |
| --- | --- |
| N1-C2-C3 | 176.7 |
| C2-C3-N4 | 116.2 |
| C3-N4-C5 | 120.7 |
| C3-N4-C6 | 121.3 |
| C5-N4-C6 | 61.3 |
| N4-C5-C6 | 59.4 |
| C5-C6-C7 | 119.9 |
| C5-C6-N4 | 59.3 |
| C7-C6-N4 | 122.1 |
| C6-C7-F8 | 109.4 |
| C6-C7-F9 | 108.4 |
| F8-C7-F9 | 107.0 |